Geometry and vibrations of CC[C@H]1C[C@@H](N)C(=O)O1, C6H11NO2, computed (gas phase, Å, at the energy minimum):

20
CC[C@H]1C[C@@H](N)C(=O)O1
H -2.0774 0.7687 -2.1267
C -1.6640 1.7015 -1.7495
H 0.8409 0.7692 -1.1779
O -0.0741 -2.9545 -0.2879
C 1.2845 -1.2034 0.7478
C 0.1051 0.4845 -0.4197
N 1.5249 -1.9113 1.9840
C 0.7900 0.2221 0.9145
H 2.2101 -1.2034 0.1647
H -0.9332 2.0640 -2.4726
C 0.2081 -1.7985 -0.1581
O -0.4301 -0.8048 -0.8169
H 1.7767 -2.8698 1.7768
H -1.7616 1.1471 0.3366
H 0.0525 0.2602 1.7203
H 1.5799 0.9361 1.1314
H 0.6666 -1.9592 2.5201
C -1.0200 1.4897 -0.3878
H -0.6107 2.4294 -0.0090
H -2.4680 2.4324 -1.6901

Harmonic vibrations (cm^-1): 79, 109, 120, 196, 224, 247, 265, 350, 408, 446, 544, 579, 635, 714, 792, 813, 890, 922, 966, 993, 1018, 1036, 1075, 1127, 1151, 1185, 1206, 1216, 1252, 1301, 1319, 1324, 1357, 1380, 1420, 1426, 1434, 1482, 1498, 1508, 1517, 1670, 1845, 3025, 3034, 3037, 3045, 3048, 3081, 3120, 3134, 3136, 3494, 3576
Zero-point energy: 108.3 kcal/mol
Entropy at 298.15 K (vibrations below 60 cm^-1 counted as 60): 391.4 J/(mol K)
Rotational constants (GHz): 3.253, 1.080, 0.861